Computed electron affinities of radicals (isolated molecules, 298.15 K, from a machine-learned potential, ±0.5 kcal/mol):

radical: anion, electron affinity (kcal/mol)
[O]Cc1cc(C(=O)O)on1: O=C(O)c1cc(C[O-])no1, 59.6
CN(C)c1cscc1C([NH])=O: CN(C)c1cscc1C([NH-])=O, 70.1
[O]C(=O)c1cc(CO)no1: O=C([O-])c1cc(CO)no1, 96.0
[O]P(=O)(O)OCCCCc1ccccc1: O=P([O-])(O)OCCCCc1ccccc1, 102.6